Bonds broken and formed (calculated, gas phase, 298.15 K, bond dissociation enthalpies in kJ/mol, from a machine-learned potential, ±2 kJ/mol)

N#Cc1ccnnc1 + hydrogen chloride (Cl) -> N#Cc1cnnc(Cl)c1 + hydrogen ([H][H]): ΔH 68.0 kJ/mol
  broken: C-H in N#Cc1ccnnc1 459.1, Cl-H in hydrogen chloride (Cl) 431.1
  formed: C-Cl in N#Cc1cnnc(Cl)c1 386.8, H-H in hydrogen ([H][H]) 435.4